Calculated reaction thermochemistry (gas phase, 298.15 K, machine-learned potential, ±0.03 eV)

reaction                                                                       type                                                   reaction enthalpy (eV)  ΔG (eV)
O=Cc1ccc2ccc(O)cc2n1 + OO ⇌ O=C(O)c1ccc2ccc(O)cc2n1 + O                        oxidation of the C(=O)-H group with hydrogen peroxide  -3.814                  -3.741
O=Cc1ccc2ccc(O)cc2n1 + O[N+](=O)[O-] ⇌ O=Cc1ccc2cc([N+](=O)[O-])c(O)cc2n1 + O  nitration of the aromatic ring with nitric acid        -1.295                  -1.216
O=Cc1ccc2ccc(O)cc2n1 + C ⇌ C=O + Cc1ccc2ccc(O)cc2n1                            exchange of groups with methane                        0.464                   0.378
O=Cc1ccc2ccc(O)cc2n1 + [H][H] ⇌ OCc1ccc2ccc(O)cc2n1                            hydrogenation of the C=O bond                          -0.786                  -0.411